Isomers of C7H12OS, computed (isolated molecules, 298.15 K, from a machine-learned potential, ±0.008 eV)

isomer	ΔH relative to the lowest isomer listed (eV)
C=CCCO/C=C/SC	0.000
C=CCCO/C=C\SC	0.063